# Tautomeric equilibria (computed, gas phase, 298.15 K, ±0.02 eV)

tautomer A: tautomer B, ΔH (A to B) (eV), ΔG (A to B) (eV)
NC(CF)C(=O)NCC1CO1: N=C(CF)C(O)NCC1CO1, 0.970, 0.985
NC(CF)C(=O)NCC1CO1: NC(=CF)C(O)NCC1CO1, 1.123, 1.158
NC(CF)C(=O)NCC1CO1: NC(CF)C(O)=NCC1CO1, 0.569, 0.599
NC(CF)C(=O)NCC1CO1: NC(CF)=C(O)NCC1CO1, 0.918, 0.947
CN(C)C1CC(=O)NC1=O: CN(C)C1=C(O)N=C(O)C1, 1.376, 1.354
CN(C)C1CC(=O)NC1=O: CN(C)C1CC(O)=NC1=O, 0.692, 0.693
CN(C)C1CC(=O)NC1=O: CN(C)C1CC(=O)N=C1O, 0.718, 0.719
CN(C)C1CC(=O)NC1=O: CN(C)C1C=C(O)NC1=O, 1.026, 1.003